Dissociation curves (computed, gas phase, molecules kept rigid in the shapes that they have in contact, zero with the same shapes far apart, ±0.4 kJ/mol)

S[C@@H]1CCCO1 and CC=O, S···O

{"distance_angstrom": 3.04, "energy_kj_per_mol": -10.4}
{"distance_angstrom": 3.24, "energy_kj_per_mol": -21.2}
{"distance_angstrom": 3.44, "energy_kj_per_mol": -23.6}
{"distance_angstrom": 3.64, "energy_kj_per_mol": -22.2}
{"distance_angstrom": 3.84, "energy_kj_per_mol": -19.4}
{"distance_angstrom": 4.14, "energy_kj_per_mol": -14.8}
{"distance_angstrom": 4.44, "energy_kj_per_mol": -11.0}
{"distance_angstrom": 4.94, "energy_kj_per_mol": -6.5}
{"distance_angstrom": 5.44, "energy_kj_per_mol": -4.0}
{"distance_angstrom": 6.44, "energy_kj_per_mol": -1.5}
{"distance_angstrom": 7.44, "energy_kj_per_mol": -0.7}
{"distance_angstrom": 9.44, "energy_kj_per_mol": -0.2}

CCCC and N#N, C···N

{"distance_angstrom": 3.19, "energy_kj_per_mol": -1.3}
{"distance_angstrom": 3.39, "energy_kj_per_mol": -3.7}
{"distance_angstrom": 3.59, "energy_kj_per_mol": -4.2}
{"distance_angstrom": 3.79, "energy_kj_per_mol": -3.9}
{"distance_angstrom": 3.99, "energy_kj_per_mol": -3.4}
{"distance_angstrom": 4.29, "energy_kj_per_mol": -2.5}
{"distance_angstrom": 4.59, "energy_kj_per_mol": -1.8}
{"distance_angstrom": 5.09, "energy_kj_per_mol": -1.0}
{"distance_angstrom": 5.59, "energy_kj_per_mol": -0.6}
{"distance_angstrom": 6.59, "energy_kj_per_mol": -0.2}
{"distance_angstrom": 7.59, "energy_kj_per_mol": -0.1}
{"distance_angstrom": 9.59, "energy_kj_per_mol": 0.0}

C/N=C/B(O)O and COC=O, H···O

{"distance_angstrom": 1.46, "energy_kj_per_mol": -12.8}
{"distance_angstrom": 1.66, "energy_kj_per_mol": -31.5}
{"distance_angstrom": 1.86, "energy_kj_per_mol": -35.5}
{"distance_angstrom": 2.06, "energy_kj_per_mol": -33.4}
{"distance_angstrom": 2.26, "energy_kj_per_mol": -29.2}
{"distance_angstrom": 2.56, "energy_kj_per_mol": -22.6}
{"distance_angstrom": 2.86, "energy_kj_per_mol": -17.0}
{"distance_angstrom": 3.36, "energy_kj_per_mol": -10.6}
{"distance_angstrom": 3.86, "energy_kj_per_mol": -6.9}
{"distance_angstrom": 4.86, "energy_kj_per_mol": -3.3}
{"distance_angstrom": 5.86, "energy_kj_per_mol": -1.8}
{"distance_angstrom": 7.86, "energy_kj_per_mol": -0.7}

c1cc[nH]c1 and CC(C)=O, H···O

{"distance_angstrom": 1.57, "energy_kj_per_mol": -11.0}
{"distance_angstrom": 1.77, "energy_kj_per_mol": -26.1}
{"distance_angstrom": 1.97, "energy_kj_per_mol": -29.4}
{"distance_angstrom": 2.17, "energy_kj_per_mol": -27.7}
{"distance_angstrom": 2.37, "energy_kj_per_mol": -24.2}
{"distance_angstrom": 2.67, "energy_kj_per_mol": -18.7}
{"distance_angstrom": 2.97, "energy_kj_per_mol": -14.1}
{"distance_angstrom": 3.47, "energy_kj_per_mol": -8.9}
{"distance_angstrom": 3.97, "energy_kj_per_mol": -5.8}
{"distance_angstrom": 4.97, "energy_kj_per_mol": -2.8}
{"distance_angstrom": 5.97, "energy_kj_per_mol": -1.6}
{"distance_angstrom": 7.97, "energy_kj_per_mol": -0.7}

c1cocn1 and S, N···S

{"distance_angstrom": 3.11, "energy_kj_per_mol": -7.2}
{"distance_angstrom": 3.31, "energy_kj_per_mol": -14.2}
{"distance_angstrom": 3.51, "energy_kj_per_mol": -15.9}
{"distance_angstrom": 3.71, "energy_kj_per_mol": -15.0}
{"distance_angstrom": 3.91, "energy_kj_per_mol": -13.1}
{"distance_angstrom": 4.21, "energy_kj_per_mol": -10.0}
{"distance_angstrom": 4.51, "energy_kj_per_mol": -7.4}
{"distance_angstrom": 5.01, "energy_kj_per_mol": -4.5}
{"distance_angstrom": 5.51, "energy_kj_per_mol": -2.8}
{"distance_angstrom": 6.51, "energy_kj_per_mol": -1.2}
{"distance_angstrom": 7.51, "energy_kj_per_mol": -0.6}
{"distance_angstrom": 9.51, "energy_kj_per_mol": -0.2}

C1=N[C@@H]1C1CC1 and CC=O, C···C

{"distance_angstrom": 2.96, "energy_kj_per_mol": -7.6}
{"distance_angstrom": 3.16, "energy_kj_per_mol": -16.9}
{"distance_angstrom": 3.36, "energy_kj_per_mol": -18.9}
{"distance_angstrom": 3.56, "energy_kj_per_mol": -17.8}
{"distance_angstrom": 3.76, "energy_kj_per_mol": -15.7}
{"distance_angstrom": 4.06, "energy_kj_per_mol": -12.2}
{"distance_angstrom": 4.36, "energy_kj_per_mol": -9.3}
{"distance_angstrom": 4.86, "energy_kj_per_mol": -6.0}
{"distance_angstrom": 5.36, "energy_kj_per_mol": -4.0}
{"distance_angstrom": 6.36, "energy_kj_per_mol": -2.0}
{"distance_angstrom": 7.36, "energy_kj_per_mol": -1.1}
{"distance_angstrom": 9.36, "energy_kj_per_mol": -0.5}